Vibrations, computed (gas phase, harmonic)

**NS(=O)(=O)C1(C[C@@H](NO)[C@@H]2CCC[C@@H](O)[C@@H]2B(O)O)CCCCC1, C14H29BN2O6S**

Harmonic vibrations (cm^-1): 30, 46, 50, 66, 74, 87, 93, 117, 119, 145, 155, 168, 177, 187, 208, 221, 229, 248, 257, 272, 289, 303, 307, 329, 340, 367, 371, 378, 391, 420, 436, 445, 465, 475, 494, 510, 518, 537, 546, 550, 576, 596, 613, 630, 652, 677, 711, 725, 757, 776, 812, 820, 842, 854, 860, 878, 890, 905, 918, 925, 958, 967, 976, 996, 1006, 1034, 1045, 1048, 1058, 1060, 1072, 1087, 1091, 1099, 1104, 1113, 1118, 1123, 1131, 1157, 1163, 1179, 1183, 1186, 1216, 1232, 1238, 1264, 1277, 1286, 1293, 1298, 1315, 1318, 1337, 1349, 1352, 1356, 1361, 1369, 1370, 1371, 1374, 1379, 1384, 1386, 1391, 1395, 1397, 1406, 1420, 1432, 1465, 1473, 1489, 1494, 1496, 1498, 1499, 1506, 1508, 1514, 1522, 1593, 2961, 3008, 3013, 3027, 3041, 3046, 3047, 3050, 3054, 3057, 3059, 3065, 3066, 3078, 3081, 3084, 3096, 3105, 3106, 3111, 3113, 3118, 3468, 3532, 3644, 3763, 3798, 3828, 3847
Zero-point energy: 288.3 kcal/mol
Entropy at 298.15 K (vibrations below 60 cm^-1 counted as 60): 683.3 J/(mol K)
Rotational constants (GHz): 0.358, 0.160, 0.135

**NS(=O)(=O)C1(C[C@@H](NO)[C@@H]2CCC[C@H](O)[C@@H]2B(O)O)CCCCC1, C14H29BN2O6S**

Harmonic vibrations (cm^-1): 18, 32, 57, 65, 78, 109, 113, 136, 148, 154, 177, 184, 198, 216, 234, 243, 268, 274, 281, 287, 291, 304, 331, 346, 351, 368, 382, 400, 409, 419, 437, 443, 462, 483, 493, 497, 516, 544, 565, 581, 605, 613, 626, 641, 650, 702, 747, 766, 782, 787, 801, 840, 857, 863, 874, 892, 910, 918, 927, 940, 944, 964, 966, 986, 1011, 1034, 1043, 1054, 1060, 1069, 1076, 1088, 1103, 1110, 1121, 1125, 1137, 1145, 1152, 1155, 1164, 1172, 1178, 1190, 1203, 1229, 1237, 1258, 1273, 1283, 1291, 1302, 1307, 1314, 1334, 1349, 1352, 1353, 1358, 1364, 1372, 1383, 1387, 1392, 1396, 1400, 1401, 1407, 1408, 1417, 1428, 1438, 1442, 1475, 1476, 1490, 1494, 1495, 1497, 1500, 1511, 1511, 1531, 1543, 2987, 2995, 3004, 3006, 3009, 3019, 3020, 3024, 3029, 3045, 3051, 3053, 3066, 3075, 3078, 3085, 3093, 3094, 3095, 3106, 3111, 3126, 3376, 3503, 3605, 3691, 3698, 3834, 3836
Zero-point energy: 288.8 kcal/mol
Entropy at 298.15 K (vibrations below 60 cm^-1 counted as 60): 665.1 J/(mol K)
Rotational constants (GHz): 0.375, 0.140, 0.121

**NS(=O)(=O)[C@@]1(CCO)CN[C@@H](Cl)C1, C6H13ClN2O3S**

Harmonic vibrations (cm^-1): 47, 70, 126, 135, 184, 194, 219, 225, 271, 290, 316, 330, 372, 393, 415, 431, 474, 535, 547, 576, 586, 605, 672, 698, 764, 823, 840, 877, 911, 951, 980, 992, 1011, 1028, 1077, 1098, 1117, 1144, 1149, 1157, 1179, 1228, 1248, 1276, 1287, 1294, 1330, 1339, 1376, 1386, 1396, 1421, 1440, 1459, 1474, 1484, 1505, 1517, 1572, 3026, 3037, 3046, 3080, 3092, 3103, 3126, 3150, 3157, 3486, 3568, 3628, 3766
Zero-point energy: 133.1 kcal/mol
Entropy at 298.15 K (vibrations below 60 cm^-1 counted as 60): 469.8 J/(mol K)
Rotational constants (GHz): 1.109, 0.477, 0.396

**NS(=O)(=O)[C@@]1(CCc2ncn[nH]2)CS[C@H](CB(O)O)O1, C8H15BN4O5S2**

Harmonic vibrations (cm^-1): 18, 34, 58, 79, 84, 96, 100, 130, 154, 160, 181, 207, 229, 249, 268, 288, 305, 326, 339, 356, 401, 448, 460, 477, 493, 516, 536, 562, 580, 590, 632, 644, 670, 694, 706, 711, 725, 745, 768, 787, 814, 835, 870, 903, 906, 920, 944, 978, 984, 990, 1025, 1049, 1080, 1090, 1100, 1112, 1127, 1135, 1140, 1192, 1200, 1212, 1218, 1243, 1257, 1281, 1287, 1303, 1309, 1319, 1359, 1381, 1399, 1410, 1420, 1435, 1444, 1459, 1484, 1491, 1512, 1530, 1597, 1618, 3033, 3054, 3076, 3082, 3086, 3096, 3109, 3126, 3143, 3268, 3448, 3599, 3602, 3680, 3887
Zero-point energy: 169.3 kcal/mol
Entropy at 298.15 K (vibrations below 60 cm^-1 counted as 60): 591.9 J/(mol K)
Rotational constants (GHz): 0.385, 0.308, 0.214

**NS(=O)(=O)[C@@]1(CN(/C=N/O)c2nnc[nH]2)Cc2cccnc2C1, C12H15N7O3S**

Harmonic vibrations (cm^-1): 28, 35, 50, 75, 106, 118, 135, 147, 159, 162, 173, 216, 246, 268, 275, 292, 299, 313, 320, 335, 366, 401, 406, 420, 432, 438, 463, 508, 534, 547, 563, 610, 617, 630, 690, 696, 703, 735, 736, 738, 751, 790, 811, 829, 876, 882, 910, 927, 948, 968, 972, 974, 994, 998, 1032, 1054, 1056, 1069, 1088, 1104, 1117, 1136, 1144, 1173, 1179, 1195, 1200, 1242, 1252, 1258, 1262, 1281, 1306, 1314, 1324, 1350, 1362, 1388, 1397, 1414, 1457, 1462, 1481, 1485, 1495, 1497, 1501, 1556, 1579, 1625, 1630, 1643, 1700, 3052, 3056, 3057, 3105, 3128, 3135, 3155, 3180, 3186, 3210, 3285, 3356, 3574, 3617, 3853
Zero-point energy: 183.5 kcal/mol
Entropy at 298.15 K (vibrations below 60 cm^-1 counted as 60): 600.4 J/(mol K)
Rotational constants (GHz): 0.372, 0.201, 0.150

**NS(=O)(=O)[C@@]1(CN(/C=N\O)c2nnc[nH]2)Cc2cccnc2C1, C12H15N7O3S**

Harmonic vibrations (cm^-1): 27, 33, 49, 65, 101, 106, 118, 134, 151, 170, 203, 227, 246, 269, 276, 293, 303, 318, 342, 364, 401, 417, 426, 443, 463, 492, 507, 535, 540, 554, 563, 610, 616, 622, 674, 693, 723, 736, 741, 749, 788, 801, 813, 829, 875, 881, 898, 910, 925, 930, 949, 970, 973, 995, 1026, 1056, 1056, 1069, 1081, 1104, 1136, 1139, 1144, 1164, 1179, 1194, 1198, 1228, 1244, 1257, 1261, 1282, 1308, 1323, 1346, 1361, 1366, 1385, 1389, 1402, 1431, 1463, 1480, 1486, 1487, 1495, 1500, 1563, 1581, 1621, 1625, 1643, 1713, 3042, 3053, 3057, 3105, 3128, 3132, 3171, 3178, 3185, 3210, 3282, 3358, 3566, 3614, 3835
Zero-point energy: 183.8 kcal/mol
Entropy at 298.15 K (vibrations below 60 cm^-1 counted as 60): 598.0 J/(mol K)
Rotational constants (GHz): 0.410, 0.192, 0.155